**Bonds broken and formed, calculated (isolated molecules, 298.15 K, bond dissociation enthalpies in kJ/mol, ±2 kJ/mol)**

C#Cc1csc(CC)n1 + hydrogen bromide, Br → C#Cc1csc(Br)n1 + ethane, CC: ΔH 49.8 kJ/mol
  broken: C-C in C#Cc1csc(CC)n1 435.1, Br-H in hydrogen bromide, Br 364.7
  formed: C-Br in C#Cc1csc(Br)n1 327.2, C-H in ethane, CC 422.8

C#Cc1csc(N)n1 + hydrogen peroxide, OO → hydroxyacetylene, C#CO + Nc1nc(O)cs1: ΔH -197.8 kJ/mol
  broken: C-C in C#Cc1csc(N)n1 587.0, O-O in hydrogen peroxide, OO 209.5
  formed: C-O in hydroxyacetylene, C#CO 512.3, C-O in Nc1nc(O)cs1 482.0